Isomers, calculated (gas phase, 298.15 K):

C10H14N6O3 (±1.2 kJ/mol)

isomer	relative enthalpy (kJ/mol)
COC(=O)c1[nH]nnc1NC(=O)[C@H]1[C@@H]2CNCN[C@@H]21	0
COC(=O)c1[nH]nnc1NC(=O)[C@H]1[C@H]2CNCN[C@H]21	13

C14H20 (±3 kJ/mol)

isomer	relative enthalpy (kJ/mol)
CC(C)(C)/C=C/CCc1ccccc1	0
CC(C)(C)C/C=C/Cc1ccccc1	0
C/C(=C\Cc1ccccc1)C(C)(C)C	5

C9H11NSi (±2 kJ/mol)

isomer	relative enthalpy (kJ/mol)
N#C[C@H]([SiH3])Cc1ccccc1	0
[SiH3]/C=C/C=N/c1ccccc1	74
Nc1ccc(C=C=C[SiH3])cc1	104